## Computed conformers (isolated molecules, atoms numbered as in the SMILES, hydrogens last, machine-learned potential, ±0.1 kcal/mol)

### NC/C=C\C(=O)CCO

conformer	shape	relative energy (kcal/mol)
1	H10-N1-C2-C3 74°; N1-C2-C3-C4 -15°; C3-C4-C5-O6 -56°; C4-C5-C7-C8 -62°; C5-C7-C8-O9 -62°; hydrogen bond N1-H···O6 2.15 Å; hydrogen bond O9-H···N1 1.96 Å	0.00
2	H10-N1-C2-C3 -169°; N1-C2-C3-C4 -15°; C3-C4-C5-O6 -54°; C4-C5-C7-C8 -107°; C5-C7-C8-O9 63°; hydrogen bond N1-H···O6 2.13 Å; hydrogen bond O9-H···N1 1.96 Å	0.17
3	H10-N1-C2-C3 73°; N1-C2-C3-C4 -169°; C3-C4-C5-O6 -8°; C4-C5-C7-C8 177°; C5-C7-C8-O9 63°; hydrogen bond O9-H···O6 2.14 Å	0.22
4	H10-N1-C2-C3 -171°; N1-C2-C3-C4 -167°; C3-C4-C5-O6 -10°; C4-C5-C7-C8 -176°; C5-C7-C8-O9 -63°; hydrogen bond O9-H···O6 2.14 Å	0.27
5	H10-N1-C2-C3 -63°; N1-C2-C3-C4 -81°; C3-C4-C5-O6 -52°; C4-C5-C7-C8 -60°; C5-C7-C8-O9 -61°; hydrogen bond O9-H···N1 1.95 Å	1.43

### CC(=O)C[C@](N)(C#N)CC(N)=O

conformer	shape	relative energy (kcal/mol)
1	C1-C2-C4-C5 -106°; C2-C4-C5-N6 174°; C4-C5-N6-H18 82°; C4-C5-C9-C10 -60°; C5-C9-C10-N11 108°; hydrogen bond N6-H···O12 2.20 Å; hydrogen bond N11-H···O3 2.10 Å	0.00
2	C1-C2-C4-C5 -107°; C2-C4-C5-N6 175°; C4-C5-N6-H18 -41°; C4-C5-C9-C10 -58°; C5-C9-C10-N11 110°; hydrogen bond N6-H···O12 2.13 Å; hydrogen bond N11-H···O3 2.12 Å	0.23
3	C1-C2-C4-C5 -155°; C2-C4-C5-N6 -70°; C4-C5-N6-H18 62°; C4-C5-C9-C10 50°; C5-C9-C10-N11 98°; hydrogen bond N6-H···O3 2.17 Å	0.27
4	C1-C2-C4-C5 179°; C2-C4-C5-N6 61°; C4-C5-N6-H18 165°; C4-C5-C9-C10 175°; C5-C9-C10-N11 -111°; hydrogen bond N6-H···O12 2.16 Å; hydrogen bond N6-H···O3 2.25 Å	0.77
5	C1-C2-C4-C5 -107°; C2-C4-C5-N6 173°; C4-C5-N6-H18 -68°; C4-C5-C9-C10 173°; C5-C9-C10-N11 -139°; hydrogen bond N6-H···O12 2.08 Å	1.12

### CC(F)(F)[C@]1(C(=O)c2nnon2)c2nnsc2C[C@H]1Cl

conformer	shape	relative energy (kcal/mol)
1	C1-C2-C5-C6 58°; C2-C5-C6-O7 8°; C5-C6-C8-N9 -11°	0.00
2	C1-C2-C5-C6 -64°; C2-C5-C6-O7 7°; C5-C6-C8-N9 -177°	1.40
3	C1-C2-C5-C6 -64°; C2-C5-C6-O7 8°; C5-C6-C8-N9 -14°	1.90
4	C1-C2-C5-C6 55°; C2-C5-C6-O7 -147°; C5-C6-C8-N9 137°	3.22
5	C1-C2-C5-C6 169°; C2-C5-C6-O7 17°; C5-C6-C8-N9 170°	4.12